Enthalpies of isomers, computed (isolated molecules, 298.15 K):

**C6H8N4 (±1.9 kJ/mol)**

isomer: enthalpy above the lowest of these (kJ/mol)
- CN(C)c1nc(C#N)c[nH]1: 0
- c1nnc2c(n1)NCCC2: 14
- CN(C)c1c[nH]c(C#N)n1: 19
- C[C@H](CC#N)n1cnnc1: 35
- CN(C)c1cc(C#N)[nH]n1: 62
- CC(C)(C#N)n1ccnn1: 76
- N#CN1CCN(C#N)CC1: 88
- c1nnnc2c1CCCN2: 91
- CC(C)C#Cc1nn[nH]n1: 219
- CCc1nnnc2c1CN2: 250
- C#CCN(C)c1c[nH]nn1: 261
- C#Cn1nnnc1C(C)C: 274

**C12H9ClO (±1 kJ/mol)**

- Clc1ccc(/C=C/c2ccco2)cc1: 0
- Clc1ccc(/C=C\c2ccco2)cc1: 17

**C10H18N6O3S (±1.3 kJ/mol)**

- CO[C@H]1O[C@@H](N(C)c2nnsn2)CCN(C=O)C[C@H]1N: 0
- CO[C@H]1O[C@@H](N(C)c2nnsn2)CCN(C=O)C[C@@H]1N: 2
- CO[C@H]1O[C@H](N(C)c2nnsn2)CCN(C=O)C[C@H]1N: 3
- CO[C@H]1O[C@H](N(C)c2nnsn2)CCN(C=O)C[C@@H]1N: 4

**C12H11NO (±3 kJ/mol)**

- Oc1cncc(Cc2ccccc2)c1: 0
- OCc1cncc(-c2ccccc2)c1: 9
- O[C@H](c1ccccc1)c1ccncc1: 13
- CC(=O)C/C=C/c1cccc(C#N)c1: 49
- C#C/C=N\C(=O)Cc1ccc(C)cc1: 195
- CC#CCC(=C=O)c1ccc(N)cc1: 214

**C16H27N3OSi (±1.3 kJ/mol)**

- CC(=O)[C@H]1CCC[C@@H](Nc2ccnnc2)C[C@@H]1[Si](C)(C)C: 0
- CC(=O)[C@H]1CCC[C@H](Nc2ccnnc2)C[C@@H]1[Si](C)(C)C: 6
- CC(=O)[C@H]1CCC[C@@H](Nc2ccnnc2)C[C@H]1[Si](C)(C)C: 12
- CC(=O)[C@H]1CCC[C@H](Nc2ccnnc2)C[C@H]1[Si](C)(C)C: 17

**C5H10ClNO2 (±1.7 kJ/mol)**

- OCN1CC[C@H](Cl)[C@@H]1O: 0
- N[C@]1([C@@H](O)Cl)CCOC1: 4
- CC(C)(C)N(Cl)C(=O)O: 11